# Vibrations, computed (isolated molecules, harmonic)

## Cc1cnnnc1/C(Cl)=N\O, C5H5ClN4O

Frequencies (harmonic, cm-1): 30, 88, 93, 156, 174, 214, 283, 287, 346, 412, 419, 475, 487, 545, 611, 653, 736, 810, 865, 942, 946, 974, 1036, 1050, 1069, 1097, 1226, 1279, 1331, 1382, 1409, 1421, 1486, 1493, 1579, 1602, 1680, 3050, 3124, 3140, 3182, 3834
Zero-point energy: 67.2 kcal/mol
Entropy at 298.15 K (vibrations below 60 cm^-1 counted as 60): 421.7 J/(mol K)
Rotational constants (GHz): 1.413, 0.791, 0.655

## Cc1cnnnc1/C=N\c1c(C(F)(F)F)ncc2ccccc12, C15H10F3N5

Frequencies (harmonic, cm-1): 28, 33, 43, 47, 61, 105, 113, 130, 144, 163, 195, 209, 242, 276, 294, 326, 332, 384, 411, 429, 437, 467, 486, 505, 508, 537, 556, 582, 586, 604, 622, 660, 700, 713, 734, 755, 768, 787, 810, 849, 878, 885, 897, 907, 936, 941, 959, 972, 981, 1005, 1038, 1040, 1067, 1073, 1101, 1134, 1152, 1170, 1180, 1200, 1233, 1249, 1270, 1282, 1326, 1330, 1365, 1398, 1410, 1420, 1422, 1430, 1460, 1482, 1492, 1495, 1537, 1578, 1602, 1612, 1626, 1669, 1710, 3046, 3118, 3122, 3139, 3160, 3182, 3182, 3192, 3205, 3213
Zero-point energy: 146.0 kcal/mol
Entropy at 298.15 K (vibrations below 60 cm^-1 counted as 60): 584.8 J/(mol K)
Rotational constants (GHz): 0.374, 0.241, 0.186